**Reaction energies (calculated, gas phase, 298.15 K, from a machine-learned potential, ±0.7 kcal/mol)**

| reaction | type | heat of reaction (kcal/mol) | Gibbs energy of reaction (kcal/mol) |
| --- | --- | --- | --- |
| C=CCNS(=O)(=O)CC#N + hydrogen chloride, Cl = N#CCS(=O)(=O)NCCCCl | addition of hydrogen chloride to the C=C bond | -14.9 | -4.3 |
| C=CCNS(=O)(=O)CC#N + bromine, BrBr = N#CCS(=O)(=O)NCC(Br)CBr | addition of bromine to the C=C bond | -28.8 | -16.9 |